## Computed acidities of COC(=O)C=Cc1ccc(N)cc1 (gas phase, 298.15 K, ±0.6 kcal/mol)

{"ion_formed": "COC(=O)C=Cc1ccc([NH-])cc1", "atom": "N", "deprotonation_enthalpy_kcal_per_mol": 349.1}